## Bond lengths and angles, calculated (isolated molecules, atoms numbered as in the SMILES, hydrogens last)

### C=C[C@H](S/C=C\P(C)C)c1ccccc1

| bond | length (Å) |
| --- | --- |
| C1=C2 | 1.333 |
| C2-C3 | 1.495 |
| C3-S4 | 1.837 |
| S4-C5 | 1.748 |
| C5=C6 | 1.342 |
| C6-P7 | 1.814 |
| P7-C8 | 1.842 |
| P7-C9 | 1.838 |
| C3-C10 | 1.508 |
| C10:C11 | 1.396 |
| C11:C12 | 1.389 |
| C12:C13 | 1.391 |
| C13:C14 | 1.390 |
| C14:C15 | 1.391 |
| C15:C10 | 1.392 |
| C1-H16 | 1.082 |
| C1-H17 | 1.080 |
| C2-H18 | 1.084 |
| C3-H19 | 1.090 |
| C5-H20 | 1.084 |
| C6-H21 | 1.086 |
| C8-H22 | 1.089 |
| C8-H23 | 1.090 |
| C8-H24 | 1.090 |
| C9-H25 | 1.089 |
| C9-H26 | 1.089 |
| C9-H27 | 1.091 |
| C11-H28 | 1.082 |
| C12-H29 | 1.081 |
| C13-H30 | 1.081 |
| C14-H31 | 1.081 |
| C15-H32 | 1.082 |

| angle | value (degrees) |
| --- | --- |
| C1-C2-C3 | 123.5 |
| C2-C3-S4 | 110.8 |
| C2-C3-C10 | 112.8 |
| S4-C3-C10 | 106.8 |
| C3-S4-C5 | 100.4 |
| S4-C5-C6 | 122.8 |
| C5-C6-P7 | 124.3 |
| C6-P7-C8 | 100.6 |
| C6-P7-C9 | 98.6 |
| C8-P7-C9 | 99.0 |
| C3-C10-C11 | 120.9 |
| C3-C10-C15 | 120.0 |
| C11-C10-C15 | 119.1 |
| C10-C11-C12 | 120.4 |

### CC(C)(C)c1cocn1

| bond | length (Å) |
| --- | --- |
| C1-C2 | 1.525 |
| C2-C3 | 1.530 |
| C2-C4 | 1.530 |
| C2-C5 | 1.499 |
| C5:C6 | 1.352 |
| C6:O7 | 1.371 |
| O7:C8 | 1.348 |
| C8:N9 | 1.288 |
| N9:C5 | 1.398 |
| C1-H10 | 1.091 |
| C1-H11 | 1.090 |
| C1-H12 | 1.091 |
| C3-H13 | 1.089 |
| C3-H14 | 1.091 |
| C3-H15 | 1.090 |
| C4-H16 | 1.090 |
| C4-H17 | 1.091 |
| C4-H18 | 1.089 |
| C6-H19 | 1.073 |
| C8-H20 | 1.075 |

| angle | value (degrees) |
| --- | --- |
| C1-C2-C3 | 109.8 |
| C1-C2-C4 | 109.8 |
| C1-C2-C5 | 109.9 |
| C3-C2-C4 | 109.4 |
| C3-C2-C5 | 108.9 |
| C4-C2-C5 | 109.0 |
| C2-C5-C6 | 130.5 |
| C2-C5-N9 | 121.4 |
| C6-C5-N9 | 108.1 |
| C5-C6-O7 | 108.6 |
| C6-O7-C8 | 103.8 |
| O7-C8-N9 | 115.1 |
| C8-N9-C5 | 104.4 |